Acidities of CN(C)CCC[N+](=O)[O-], calculated (isolated molecules, 298.15 K, machine-learned potential, ±0.5 kcal/mol):

ion formed	atom	deprotonation enthalpy (kcal/mol)
CN(C)CC[CH-][N+](=O)[O-]	C	355.1